Calculated electron affinities of radicals (gas phase, 298.15 K, from a machine-learned potential, ±2 kJ/mol)

radical: anion; electron affinity (kJ/mol)
CC(C)(CCc1ccccc1)C([NH])=O: CC(C)(CCc1ccccc1)C([NH-])=O; 295.7